## Calculated proton affinities (gas phase, 298.15 K, ±0.5 kcal/mol)

### CSCCc1cccc(C(C)(C)C)c1

| ion formed | atom | proton affinity (kcal/mol) |
| --- | --- | --- |
| C[SH+]CCc1cccc(C(C)(C)C)c1 | S | 208.1 |

### NC(=O)C1(N)CC1F

| ion formed | atom | proton affinity (kcal/mol) |
| --- | --- | --- |
| NC(=[OH+])C1(N)CC1F | O | 213.9 |
| NC(=O)C1([NH3+])CC1F | N | 212.8 |